Computed deprotonation enthalpies of CSCNC(=O)c1cccc(C=O)c1 (gas phase, 298.15 K, from a machine-learned potential, ±2 kJ/mol)

ion formed: atom, deprotonation enthalpy (kJ/mol)
- CSC[N-]C(=O)c1cccc(C=O)c1: N, 1429.8